Calculated reaction energies (gas phase, 298.15 K, ±2 kJ/mol)

reaction,type,reaction enthalpy (kJ/mol),ΔG (kJ/mol)
O=C(O)CC(F)Br → CC(F)Br + carbon dioxide (O=C=O),loss of carbon dioxide,-39.7,-83.0
O=C(O)CC(F)Br → O=C(O)C=CF + hydrogen bromide (Br),loss of hydrogen bromide,62.6,18.9